Calculated positions (Å), relaxed molecules. Atoms in the order of the SMILES, hydrogens last

{"atoms": ["C", "C", "C", "C", "C", "C", "C", "C", "C", "C", "C", "H", "H", "H", "H", "H", "H", "H", "H", "H", "H", "H", "H", "H", "H", "H", "H", "H", "H"],
 "positions": [[-1.625, 1.07, 0.65], [-0.969, 1.19, -0.722], [-0.489, 2.626, -0.93], [-1.998, 0.867, -1.806], [0.241, 0.213, -0.849], [1.336, 0.528, 0.129], [1.696, -0.274, 1.131], [1.084, -1.618, 1.391], [2.169, -2.671, 1.632], [0.186, -2.03, 0.263], [-0.172, -1.227, -0.738], [-2.469, 1.757, 0.724], [-0.92, 1.312, 1.444], [-1.994, 0.058, 0.82], [0.186, 2.945, -0.136], [-1.339, 3.308, -0.936], [0.032, 2.73, -1.884], [-1.538, 0.88, -2.797], [-2.454, -0.11, -1.652], [-2.796, 1.61, -1.797], [0.633, 0.376, -1.861], [1.858, 1.469, 0.002], [2.495, 0.033, 1.798], [0.484, -1.555, 2.307], [1.724, -3.641, 1.854], [2.804, -2.387, 2.471], [2.797, -2.777, 0.747], [-0.162, -3.058, 0.27], [-0.801, -1.623, -1.526]]}

SMILES: CC(C)(C)[C@H]1C=C[C@H](C)C=C1


{"atoms": ["C", "O", "C", "N", "C", "N", "C", "O", "C", "F", "F", "F", "H", "H", "H", "H", "H", "H", "H"],
 "positions": [[-0.159, 2.886, -0.417], [0.437, 1.705, 0.118], [-0.24, 0.52, -0.174], [-1.562, 0.523, 0.404], [-0.392, 0.335, -1.645], [-0.483, 0.211, -2.79], [0.698, -0.555, 0.371], [0.034, -1.806, 0.194], [0.727, -2.881, 0.599], [-0.011, -3.951, 0.389], [1.88, -3.021, -0.058], [1.031, -2.822, 1.901], [0.429, 3.711, -0.031], [-1.194, 2.976, -0.097], [-0.108, 2.878, -1.507], [-1.489, 0.447, 1.412], [-2.107, -0.258, 0.066], [1.644, -0.544, -0.166], [0.862, -0.356, 1.43]]}

SMILES: CO[C@@](N)(C#N)COC(F)(F)F


{"atoms": ["O", "C", "O", "C", "C", "C", "C", "Br", "Br", "H", "H", "H", "H", "H", "H", "H", "H"],
 "positions": [[-2.096, -0.515, -0.879], [-1.167, -0.634, -1.634], [-1.224, -1.404, -2.739], [0.169, 0.045, -1.504], [0.338, 0.774, -0.182], [0.471, -0.195, 0.988], [0.518, 0.506, 2.326], [0.493, -0.784, 3.769], [2.077, 1.647, 2.492], [-2.111, -1.784, -2.763], [0.25, 0.737, -2.343], [0.947, -0.704, -1.654], [-0.521, 1.426, -0.02], [1.224, 1.406, -0.237], [-0.395, -0.859, 1.012], [1.364, -0.812, 0.88], [-0.338, 1.151, 2.49]]}

SMILES: O=C(O)CCCC(Br)Br


{"atoms": ["N", "C", "C", "C", "C", "C", "C", "Cl", "H", "H", "H", "H", "H", "H"],
 "positions": [[0.507, 4.368, -1.551], [0.067, 3.383, -1.125], [-0.488, 2.179, -0.599], [0.265, 1.088, -0.378], [-0.273, -0.146, 0.151], [0.484, -1.229, 0.373], [-0.055, -2.499, 0.922], [0.149, -3.824, -0.27], [-1.547, 2.184, -0.385], [1.325, 1.119, -0.603], [-1.335, -0.177, 0.37], [1.543, -1.207, 0.141], [0.478, -2.815, 1.814], [-1.116, -2.425, 1.139]]}

SMILES: N#C/C=C/C=C/CCl


{"atoms": ["O", "C", "C", "C", "C", "C", "C", "O", "O", "O", "H", "H", "H", "H", "H", "H", "H", "H", "H", "H"],
 "positions": [[-1.61, 1.185, -2.92], [-1.529, 2.057, -2.091], [-1.099, 1.837, -0.668], [-0.708, 0.403, -0.36], [-0.312, 0.226, 1.1], [0.156, -1.191, 1.406], [1.464, -1.495, 0.737], [2.368, -0.722, 0.526], [1.541, -2.794, 0.399], [2.823, -3.091, -0.182], [-1.779, 3.101, -2.354], [-0.272, 2.526, -0.464], [-1.921, 2.174, -0.027], [0.117, 0.114, -1.011], [-1.539, -0.26, -0.605], [0.486, 0.924, 1.356], [-1.162, 0.458, 1.744], [0.323, -1.319, 2.477], [-0.579, -1.935, 1.102], [3.228, -2.198, -0.164]]}

SMILES: O=CCCCCC(=O)OO


{"atoms": ["C", "C", "C", "O", "C", "C", "C", "C", "N", "C", "C", "C", "C", "H", "H", "H", "H", "H", "H", "H", "H", "H", "H", "H", "H", "H", "H", "H"],
 "positions": [[1.783, 0.263, 1.959], [0.611, -0.277, 1.632], [-0.173, 0.107, 0.414], [-0.726, -1.04, -0.235], [0.106, -1.826, -0.954], [1.421, -1.681, -1.134], [2.24, -2.616, -1.983], [1.459, -3.696, -2.587], [0.829, -4.544, -3.056], [-1.352, 0.981, 0.773], [-2.162, 1.62, -0.376], [-2.267, 2.903, 0.477], [-1.061, 2.401, 1.304], [2.267, 0.985, 1.312], [2.287, 0.006, 2.878], [0.134, -1.0, 2.284], [0.467, 0.647, -0.294], [-0.443, -2.639, -1.41], [1.975, -0.888, -0.657], [2.728, -2.071, -2.792], [3.035, -3.073, -1.392], [-2.01, 0.437, 1.454], [-1.529, 1.771, -1.251], [-3.081, 1.127, -0.683], [-3.178, 2.91, 1.072], [-2.168, 3.86, -0.03], [-0.12, 2.778, 0.9], [-1.07, 2.554, 2.379]]}

SMILES: C=C[C@@H](O/C=C/CC#N)C1CCC1


{"atoms": ["O", "C", "O", "C", "Si", "O", "C", "C", "C", "C", "C", "C", "C", "H", "H", "H", "H", "H", "H", "H", "H", "H", "H", "H", "H"],
 "positions": [[-1.755, -1.481, -1.476], [-1.381, -0.359, -1.703], [-1.709, 0.691, -0.919], [-0.476, 0.052, -2.816], [1.23, 0.547, -2.205], [1.818, -0.57, -1.166], [2.129, -0.323, 0.202], [0.892, -0.211, 1.051], [0.577, 0.981, 1.696], [-0.585, 1.091, 2.453], [-1.445, 0.003, 2.563], [-1.136, -1.193, 1.918], [0.029, -1.3, 1.169], [-2.179, 0.331, -0.154], [-0.395, -0.773, -3.519], [-0.89, 0.923, -3.326], [1.176, 1.864, -1.541], [2.11, 0.615, -3.386], [2.722, 0.59, 0.295], [2.744, -1.16, 0.529], [1.24, 1.832, 1.598], [-0.82, 2.021, 2.948], [-2.349, 0.085, 3.149], [-1.806, -2.039, 1.992], [0.255, -2.22, 0.648]]}

SMILES: O=C(O)C[SiH2]OCc1ccccc1


{"atoms": ["C", "C", "C", "C", "N", "C", "O", "N", "C", "C", "F", "H", "H", "H", "H", "H", "H", "H", "H", "H", "H", "H"],
 "positions": [[-0.743, -2.794, -1.064], [0.293, -2.438, -0.56], [1.536, -1.923, 0.008], [1.632, -0.401, -0.176], [1.485, 0.058, -1.55], [0.624, 0.276, 0.755], [0.443, -0.131, 1.893], [0.003, 1.352, 0.236], [-1.016, 2.055, 0.975], [-2.394, 1.509, 0.702], [-2.715, 1.717, -0.635], [-1.657, -3.135, -1.486], [2.385, -2.4, -0.485], [1.579, -2.153, 1.071], [2.613, -0.084, 0.181], [0.757, -0.475, -2.012], [2.339, -0.095, -2.069], [0.191, 1.56, -0.731], [-0.799, 1.943, 2.037], [-0.982, 3.112, 0.715], [-2.429, 0.436, 0.888], [-3.143, 2.018, 1.307]]}

SMILES: C#CC[C@@H](N)C(=O)NCCF